**Computed tautomeric equilibria (isolated molecules, 298.15 K, ±0.5 kcal/mol)**

| tautomer A | tautomer B | ΔH (A to B) (kcal/mol) | ΔG (A to B) (kcal/mol) | B at equilibrium (%) |
| --- | --- | --- | --- | --- |
| CC(O)C=Nc1ccccc1 | CC(=O)CNc1ccccc1 | -7.8 | -8.6 | >99 |
| C=C(O)CNc1ccccc1 | CC(=O)CNc1ccccc1 | -11.6 | -12.8 | >99 |
| CC(O)=CNc1ccccc1 | CC(=O)CNc1ccccc1 | -11.1 | -11.5 | >99 |